Reaction energies, calculated (isolated molecules, 298.15 K, ±0.02 eV):

| reaction | type | ΔH (eV) |
| --- | --- | --- |
| [N-]=[N+]=CC(O)CO = [N-]=[N+]=CC1CO1 + water, O | reverse of the opening of the epoxide with water | 0.981 |
| [N-]=[N+]=CC1(Cl)CO1 + hydrogen chloride, Cl = [N-]=[N+]=CC1CO1 + chlorine, ClCl | reverse of the chlorination of a saturated carbon | 1.260 |
| hydroxymethyloxirane, OCC1CO1 + nitrogen, N#N = [N-]=[N+]=CC1CO1 + water, O | reverse of the exchange of diazo nitrogen for water | 2.526 |
| diazomethane, C=[N+]=[N-] + methyloxirane, CC1CO1 = [N-]=[N+]=CC1CO1 + methane, C | reverse of the exchange of groups with methane | -0.104 |
| propene, C=CC + C=CCCCO = C=CCCC(O)C=C + methane, C | reverse of the exchange of groups with methane | -0.253 |
| C=CCCC(O)CCBr = C=CCCC(O)C=C + hydrogen bromide, Br | reverse of the addition of hydrogen bromide to the C=C bond | 0.739 |
| C=CC(O)CCCCCl = C=CCCC(O)C=C + hydrogen chloride, Cl | reverse of the addition of hydrogen chloride to the C=C bond | 0.631 |
| C=CC=CCC=C + water, O = C=CCCC(O)C=C | reverse of the loss of water | -0.270 |
| propene, C=CC + 1-butene, C=CCC = C=CCC(=C)C + methane, C | reverse of the exchange of groups with methane | -0.259 |
| C=CC(Cl)C(=C)C + hydrogen chloride, Cl = C=CCC(=C)C + chlorine, ClCl | reverse of the chlorination of a saturated carbon | 1.265 |
| C=CCC(C)C = C=CCC(=C)C + hydrogen, [H][H] | reverse of the hydrogenation of the C=C bond | 1.235 |
| C=CCC(C)CO = C=CCC(=C)C + water, O | reverse of the addition of water to the C=C bond | 0.301 |
| FC1(Cl)CCO1 + hydrogen chloride, Cl = FC1CCO1 + chlorine, ClCl | reverse of the chlorination of a saturated carbon | 1.396 |
| FC1CC(Cl)O1 + hydrogen chloride, Cl = FC1CCO1 + chlorine, ClCl | reverse of the chlorination of a saturated carbon | 1.392 |
| formaldehyde, C=O + CC1CCC(=O)N1 = O=CC1CCC(=O)N1 + methane, C | reverse of the exchange of groups with methane | -0.329 |
| O=CC1CC(Cl)C(=O)N1 + hydrogen chloride, Cl = O=CC1CCC(=O)N1 + chlorine, ClCl | reverse of the chlorination of a saturated carbon | 1.166 |
| O=C1CCC(C(=O)O)N1 + water, O = O=CC1CCC(=O)N1 + hydrogen peroxide, OO | reverse of the oxidation of the C(=O)-H group with hydrogen peroxide | 3.827 |
| N#CC(O)C1CCC(=O)N1 = O=CC1CCC(=O)N1 + hydrogen cyanide, C#N | reverse of the addition of hydrogen cyanide to the carbonyl group | 0.668 |
| COC(O)(CCl)B(O)O + hydrogen chloride, Cl = COC(C)(O)B(O)O + chlorine, ClCl | reverse of the chlorination of a saturated carbon | 1.219 |
| C=C(OC)B(O)O + water, O = COC(C)(O)B(O)O | reverse of the loss of water | -0.430 |
| CC(O)(OCCl)B(O)O + hydrogen chloride, Cl = COC(C)(O)B(O)O + chlorine, ClCl | reverse of the chlorination of a saturated carbon | 1.369 |
| ethane, CC + COC(O)B(O)O = COC(C)(O)B(O)O + methane, C | reverse of the exchange of groups with methane | -0.350 |